**Stick-man of single atoms of Br and K, K9Br9, computed**

Start (Å):
K 1.35 2.51 0.03
K -1.42 2.49 -0.00
K -2.87 0.05 -0.02
K -1.47 -2.57 0.01
Br 1.30 -2.51 -0.04
Br 0.04 -5.87 0.03
Br 0.09 -8.73 -0.05
Br -0.07 -11.60 -0.11
K -6.69 -3.07 -0.09
K -4.33 -4.09 -0.01
K 4.71 -1.78 -0.06
Br 6.81 -0.12 0.02
Br -4.87 -19.41 -0.03
K -3.45 -17.18 -0.00
Br -2.01 -14.88 0.10
Br 2.08 -14.93 -0.01
K 3.53 -17.15 -0.01
Br 4.86 -19.40 -0.02

Relaxed: K9Br9
Energy released: 29.5 eV, ±2%